Reaction thermochemistry, calculated (isolated molecules, 298.15 K, from a machine-learned potential, ±0.7 kcal/mol)

reaction: heat of reaction (kcal/mol), Gibbs energy of reaction (kcal/mol)
- CC(=O)CC(=O)C=CCC=O + ClCl → CC(=O)CC(=O)C=CC(Cl)C=O + Cl: -26.1, -25.5
- CC(=O)CC(=O)C=CCCN + O → CC(O)(O)CC(=O)C=CCCN: -6.4, 5.8
- CC(=O)CC(=O)C=CCCO + NO → CC(CC(=O)C=CCCO)=NO + O: -8.9, -8.0
- CC(=O)CC(=O)C=CCCc1ccccc1 + ClCl → CC(=O)CC(=O)C=CCCc1ccc(Cl)cc1 + Cl: -27.3, -27.2
- CC(=O)CC(=O)C=CCCl + Cl → CC(=O)CC(=O)CC(Cl)CCl: -13.7, -2.4
- CC(=O)CC(=O)C=CCN + O → CC(=O)CC(O)(O)C=CCN: -5.3, 6.5